## Calculated isomers (isolated molecules, 298.15 K, from a machine-learned potential, ±3 kJ/mol)

### C7H7NO2

isomer	ΔH relative to the lowest isomer listed (kJ/mol)
C=C/C=C(\CC#N)C(=O)O	0.0
C=C/C=C(\OC)C(=O)C#N	150.3

### C9H8BF3O3

isomer	ΔH relative to the lowest isomer listed (kJ/mol)
OB(O)c1cccc(/C=C\OC(F)(F)F)c1	0.0
OB(O)[C@@H]1O[C@H]1c1ccc(C(F)(F)F)cc1	52.5

### C9H20N4O2SSi

isomer	ΔH relative to the lowest isomer listed (kJ/mol)
CC(C)(C)[C@@H]([Si](C)(C)c1ncn[nH]1)S(N)(=O)=O	0.0
CCS(=O)(=O)c1nn([Si](C)(C)C)nc1N(C)C	73.9